Computed reaction enthalpies from bond strengths (isolated molecules, 298.15 K, bond dissociation enthalpies in kcal/mol, ±0.5 kcal/mol)

CN(CS)C(=O)CN + ClCl (chlorine) → Cl (hydrogen chloride) + CN(C(=O)CN)C(S)Cl
Broken: H-C in CN(CS)C(=O)CN 93.5, Cl-Cl in ClCl (chlorine) 57.8
Formed: H-Cl in Cl (hydrogen chloride) 103.0, C-Cl in CN(C(=O)CN)C(S)Cl 74.4
ΔH = 151.3 - 177.4 = -26.1 kcal/mol

CC(=O)OCC(=O)CS + Br (hydrogen bromide) → O=C(CS)CBr + CC(=O)O (acetic acid)
Broken: C-O in CC(=O)OCC(=O)CS 81.0, Br-H in Br (hydrogen bromide) 87.2
Formed: C-Br in O=C(CS)CBr 62.7, O-H in CC(=O)O (acetic acid) 109.3
ΔH = 168.2 - 172.0 = -3.8 kcal/mol

CCC(C)N=[N+]=[N-] + S (hydrogen sulfide) → CC(CS)N=[N+]=[N-] + C (methane)
Broken: C-C in CCC(C)N=[N+]=[N-] 91.1, S-H in S (hydrogen sulfide) 90.9
Formed: C-S in CC(CS)N=[N+]=[N-] 76.1, C-H in C (methane) 104.7
ΔH = 182.0 - 180.8 = 1.2 kcal/mol

CC#CCCCCC + BrBr (bromine) → CC#CCCCBr + CCBr (bromoethane)
Broken: C-C in CC#CCCCCC 88.6, Br-Br in BrBr (bromine) 46.0
Formed: C-Br in CC#CCCCBr 72.0, C-Br in CCBr (bromoethane) 70.9
ΔH = 134.6 - 142.9 = -8.3 kcal/mol

CC(=O)COCF + Cl (hydrogen chloride) → FCOCCl + CC=O (acetaldehyde)
Broken: C-C in CC(=O)COCF 80.1, Cl-H in Cl (hydrogen chloride) 103.0
Formed: C-Cl in FCOCCl 83.7, C-H in CC=O (acetaldehyde) 89.1
ΔH = 183.1 - 172.8 = 10.3 kcal/mol

CC(N)CCCO + CCl (chloromethane) → CC(C)N + OCCCCl
Broken: C-C in CC(N)CCCO 84.1, C-Cl in CCl (chloromethane) 83.6
Formed: C-C in CC(C)N 83.2, C-Cl in OCCCCl 85.8
ΔH = 167.7 - 169.0 = -1.3 kcal/mol

C#Cc1nccc(F)n1 + Cl (hydrogen chloride) → C#Cc1ncc(Cl)c(F)n1 + [H][H] (hydrogen)
Broken: C-H in C#Cc1nccc(F)n1 116.7, Cl-H in Cl (hydrogen chloride) 103.0
Formed: C-Cl in C#Cc1ncc(Cl)c(F)n1 96.5, H-H in [H][H] (hydrogen) 104.1
ΔH = 219.7 - 200.6 = 19.1 kcal/mol